Conformers, calculated (gas phase, atoms numbered as in the SMILES, hydrogens last, machine-learned potential, ±0.4 kJ/mol)

**O=C(c1cccnn1)[C@H](C1CCSCC1)C(F)(F)F**

| conformer | shape | relative energy (kJ/mol) |
| --- | --- | --- |
| 1 | O1-C2-C3-C4 8°; O1-C2-C9-C10 49°; C2-C9-C10-C11 -172°; C2-C9-C16-F17 78°; C9 on C10 equatorial | 0.00 |
| 2 | O1-C2-C3-C4 7°; O1-C2-C9-C10 55°; C2-C9-C10-C11 61°; C2-C9-C16-F17 78°; C9 on C10 axial | 1.85 |
| 3 | O1-C2-C3-C4 0°; O1-C2-C9-C10 96°; C2-C9-C10-C11 157°; C2-C9-C16-F17 64°; C9 on C10 equatorial | 4.42 |
| 4 | O1-C2-C3-C4 16°; O1-C2-C9-C10 36°; C2-C9-C10-C11 150°; C2-C9-C16-F17 178°; C9 on C10 equatorial | 8.84 |
| 5 | O1-C2-C3-C4 -11°; O1-C2-C9-C10 -113°; C2-C9-C10-C11 44°; C2-C9-C16-F17 -142°; C9 on C10 axial | 12.96 |

**CC#Cc1nccc(Oc2ccccc2)n1**

| conformer | shape | relative energy (kJ/mol) |
| --- | --- | --- |
| 1 | C7-C8-O9-C10 -177°; C8-O9-C10-C11 -113° | 0.00 |
| 2 | C7-C8-O9-C10 177°; C8-O9-C10-C11 -85° | 0.03 |
| 3 | C7-C8-O9-C10 2°; C8-O9-C10-C11 -95° | 6.00 |

**CS(=O)(=O)[C@H](CBr)C(=O)NCCN**

| conformer | shape | relative energy (kJ/mol) |
| --- | --- | --- |
| 1 | C1-S2-C5-C6 59°; S2-C5-C6-Br7 166°; S2-C5-C8-O9 80°; C5-C8-N10-C11 169°; C8-N10-C11-C12 -125° | 0.00 |
| 2 | C1-S2-C5-C6 59°; S2-C5-C6-Br7 166°; S2-C5-C8-O9 81°; C5-C8-N10-C11 171°; C8-N10-C11-C12 -98° | 1.68 |
| 3 | C1-S2-C5-C6 62°; S2-C5-C6-Br7 168°; S2-C5-C8-O9 73°; C5-C8-N10-C11 -176°; C8-N10-C11-C12 78° | 4.24 |
| 4 | C1-S2-C5-C6 64°; S2-C5-C6-Br7 168°; S2-C5-C8-O9 80°; C5-C8-N10-C11 -179°; C8-N10-C11-C12 101° | 5.23 |
| 5 | C1-S2-C5-C6 65°; S2-C5-C6-Br7 166°; S2-C5-C8-O9 90°; C5-C8-N10-C11 174°; C8-N10-C11-C12 155° | 13.61 |

**O=C(O)c1cccc(C(F)(F)F)n1**

| conformer | shape | relative energy (kJ/mol) |
| --- | --- | --- |
| 1 | O1-C2-O3-H14 -180°; O1-C2-C4-C5 0°; C7-C8-C9-F10 -121°; hydrogen bond O3-H···N13 2.01 Å | 0.00 |
| 2 | O1-C2-O3-H14 0°; O1-C2-C4-C5 0°; C7-C8-C9-F10 -121° | 12.52 |
| 3 | O1-C2-O3-H14 0°; O1-C2-C4-C5 -180°; C7-C8-C9-F10 120° | 18.87 |

17
O=C(O)c1cccc(C(F)(F)F)n1 conformer 1, 0.00 kJ/mol
O 2.26 -0.26 -2.78
C 1.70 0.42 -1.97
O 1.86 1.74 -1.90
C 0.76 -0.14 -0.95
C 0.51 -1.51 -0.90
C -0.37 -1.98 0.06
C -0.96 -1.07 0.94
C -0.63 0.27 0.81
C -1.21 1.32 1.72
F -1.88 2.24 1.02
F -0.26 1.96 2.40
F -2.06 0.79 2.60
N 0.21 0.74 -0.11
H 1.31 2.06 -1.17
H 0.99 -2.16 -1.62
H -0.60 -3.03 0.13
H -1.65 -1.39 1.71

17
O=C(O)c1cccc(C(F)(F)F)n1 conformer 2, 12.52 kJ/mol
O 3.20 -0.22 1.36
C 2.41 0.40 0.69
O 2.68 1.57 0.11
C 1.02 -0.08 0.42
C 0.63 -1.30 0.98
C -0.66 -1.75 0.75
C -1.51 -0.96 -0.02
C -1.02 0.23 -0.53
C -1.88 1.15 -1.37
F -1.34 1.35 -2.57
F -2.04 2.33 -0.79
F -3.10 0.63 -1.56
N 0.21 0.68 -0.32
H 3.59 1.78 0.35
H 1.34 -1.86 1.57
H -1.00 -2.68 1.16
H -2.53 -1.27 -0.23

17
O=C(O)c1cccc(C(F)(F)F)n1 conformer 3, 18.87 kJ/mol
O 2.00 -2.36 0.88
C 1.52 -1.40 1.41
O 1.77 -1.07 2.70
C 0.58 -0.43 0.76
C 0.08 0.67 1.46
C -0.78 1.54 0.80
C -1.10 1.28 -0.53
C -0.53 0.16 -1.12
C -0.83 -0.20 -2.56
F 0.28 -0.22 -3.29
F -1.66 0.70 -3.12
F -1.41 -1.39 -2.65
N 0.29 -0.68 -0.51
H 2.37 -1.74 3.03
H 0.36 0.83 2.49
H -1.19 2.40 1.31
H -1.76 1.93 -1.08